**Tautomers (calculated, isolated molecules, 298.15 K, ±1.7 kJ/mol)**

| tautomer A | tautomer B | ΔH (A to B) (kJ/mol) | ΔG (A to B) (kJ/mol) |
| --- | --- | --- | --- |
| C=CCC(=O)SCCCl | C=CC=C(O)SCCCl | 59.2 | 61.8 |